Calculated electron affinities of radicals (isolated molecules, 298.15 K, ±0.6 kcal/mol)

radical: anion, electron affinity (kcal/mol)
- [O]CCON=C(NO)c1nnns1: [O-]CCON=C(NO)c1nnns1, 65.7
- OCCON=C([N]O)c1nnns1: OCCON=C([N-]O)c1nnns1, 62.5
- [O]NC(=NOCCO)c1nnns1: [O-]NC(=NOCCO)c1nnns1, 58.8
- [O]CCOc1cc[nH]c1: [O-]CCOc1cc[nH]c1, 45.7
- OCCOC1=C[N]C=C1: OCCOc1cc[n-]c1, 48.4
- [O]CCOc1cnno1: [O-]CCOc1cnno1, 63.0
- [O]CCOc1ncnc2ncccc12: [O-]CCOc1ncnc2ncccc12, 55.0
- OCCOC1=NN=N[N]1: OCCOc1nnn[n-]1, 92.4
- [O]CCSc1cscn1: [O-]CCSc1cscn1, 48.8
- [O]CCc1c(OCC2CC2)oc(OC(F)(F)F)c1Br: [O-]CCc1c(OCC2CC2)oc(OC(F)(F)F)c1Br, 56.3
- [O]CCc1c[nH]c2c1SCC2: [O-]CCc1c[nH]c2c1SCC2, 45.0
- OCCC1=C[N]C2=C1SCC2: OCCc1c[n-]c2c1SCC2, 52.1
- [O]CCc1c[nH]nc1C(OCC=NO)OC1CCN1: [O-]CCc1c[nH]nc1C(OCC=NO)OC1CCN1, 57.5
- OCCC1=C[N]N=C1C(OCC=NO)OC1CCN1: OCCc1c[n-]nc1C(OCC=NO)OC1CCN1, 75.5
- [O]N=CCOC(OC1CCN1)c1n[nH]cc1CCO: [O-]N=CCOC(OC1CCN1)c1n[nH]cc1CCO, 45.4
- [O]CCc1cc(Br)c(CCO)cn1: [O-]CCc1cc(Br)c(CCO)cn1, 55.9
- [O]CCc1cnc(CCO)cc1Br: [O-]CCc1cnc(CCO)cc1Br, 56.7